Heats of reaction (calculated, gas phase, 298.15 K, ±3 kJ/mol)

reaction: reaction enthalpy (kJ/mol) | ΔG (kJ/mol) | log10 K
OCCc1cncnc1 + methane, C → ethanol, CCO + Cc1cncnc1: 12 | 0 | -0.1
OCCc1cncnc1 + nitric acid, O[N+](=O)[O-] → O=[N+]([O-])c1ncc(CCO)cn1 + water, O: -104 | -99 | 17.4